# Electron affinities of radicals (computed, gas phase, 298.15 K, ±0.5 kcal/mol)

{"radical": "C=CN(C)[CH]C(=O)O", "anion": "C=CN(C)[CH-]C(=O)O", "electron_affinity_kcal_per_mol": 33.4}
{"radical": "CCCC[C](C)C=O", "anion": "CCCC[C-](C)C=O", "electron_affinity_kcal_per_mol": 36.9}
{"radical": "[CH2]C(=O)c1nncs1", "anion": "[CH2-]C(=O)c1nncs1", "electron_affinity_kcal_per_mol": 58.6}
{"radical": "[C]#Cc1nccnn1", "anion": "[C-]#Cc1nccnn1", "electron_affinity_kcal_per_mol": 86.2}